Isomers, calculated (gas phase, 298.15 K):

**C8H10F3N (±0.02 eV)**

isomer: relative enthalpy (eV)
C=C/C=C/N[C@H](C=C)C(F)(F)F: 0.000
CC#C/C=C/N(C)CC(F)(F)F: 0.552
C#CC/C=C/N(C)CC(F)(F)F: 0.873

**C13H16N2O (±0.011 eV)**

C=C[C@H](CC(C)=O)N/C=C/c1ccncc1: 0.000
C=C[C@H](CC(C)=O)N/C=C\c1ccncc1: 0.056

**C6H10FNO2 (±0.02 eV)**

NC[C@H]1C(=O)OC[C@@H]1CF: 0.000
NC[C@H]1COC(=O)[C@@H]1CF: 0.067

**C5H10N2O2 (±0.008 eV)**

NC[C@H](O)/C=C/C(N)=O: 0.000
NC[C@H](O)/C=C\C(N)=O: 0.043